Calculated electron affinities of radicals (isolated molecules, 298.15 K, ±0.02 eV)

radical: anion; electron affinity (eV)
CS[CH]C(=O)C=CCC(C)=O: CS[CH-]C(=O)C=CCC(C)=O; 1.878
[CH2]C(=O)CC=CC(=O)CSC: [CH2-]C(=O)CC=CC(=O)CSC; 2.329
CSCC(=O)C=C[CH]C(C)=O: CSCC(=O)C=C[CH-]C(C)=O; 2.663